## Electron affinities of radicals, computed (gas phase, 298.15 K, ±2 kJ/mol)

{"radical": "N#Cc1cnccc1[NH]", "anion": "N#Cc1cnccc1[NH-]", "electron_affinity_kj_per_mol": 295}
{"radical": "N#Cc1cnccc1[O]", "anion": "N#Cc1cnccc1[O-]", "electron_affinity_kj_per_mol": 362}
{"radical": "[NH]Cc1ccncc1F", "anion": "[NH-]Cc1ccncc1F", "electron_affinity_kj_per_mol": 129}